## Reaction energies (computed, gas phase, 298.15 K, ±0.7 kcal/mol)

{"reaction": "CCC(CC=O)Cc1ccc(Cl)cc1 + nitric acid, O[N+](=O)[O-] -> CCC(CC=O)Cc1ccc(Cl)c([N+](=O)[O-])c1 + water, O", "reaction_enthalpy_kcal_per_mol": -23.4, "delta_g_kcal_per_mol": -21.4, "log10_k": 15.7}
{"reaction": "CCC(CC=O)Cc1ccc(Cl)cc1 + nitric acid, O[N+](=O)[O-] -> CCC(CC=O)Cc1ccc(Cl)cc1[N+](=O)[O-] + water, O", "reaction_enthalpy_kcal_per_mol": -26.0, "delta_g_kcal_per_mol": -23.7, "log10_k": 17.4}
{"reaction": "CCC(CC=O)Cc1ccc(Cl)cc1 + methanol, CO -> CCC(Cc1ccc(Cl)cc1)CC(O)OC", "reaction_enthalpy_kcal_per_mol": -10.9, "delta_g_kcal_per_mol": 2.4, "log10_k": -1.8}
{"reaction": "CCC(CC=O)Cc1ccc(Cl)cc1 + methane, C -> ethane, CC + CC(CC=O)Cc1ccc(Cl)cc1", "reaction_enthalpy_kcal_per_mol": 2.2, "delta_g_kcal_per_mol": 1.3, "log10_k": -0.9}
{"reaction": "CCC(CC=O)Cc1ccc(Cl)cc1 + chlorine, ClCl -> CCC(CC=O)Cc1ccc(Cl)cc1Cl + hydrogen chloride, Cl", "reaction_enthalpy_kcal_per_mol": -28.9, "delta_g_kcal_per_mol": -27.8, "log10_k": 20.4}
{"reaction": "CCC(CC=O)Cc1ccc(Cl)cc1 + water, O -> CCC(Cc1ccc(Cl)cc1)CC(O)O", "reaction_enthalpy_kcal_per_mol": -5.8, "delta_g_kcal_per_mol": 6.0, "log10_k": -4.4}
{"reaction": "CCC(CC=O)Cc1ccc(Cl)cc1 + methane, C -> propanal, CCC=O + CCCCc1ccc(Cl)cc1", "reaction_enthalpy_kcal_per_mol": 3.9, "delta_g_kcal_per_mol": 0.9, "log10_k": -0.7}
{"reaction": "CCC(CC=O)Cc1ccc(Cl)cc1 + chlorine, ClCl -> CC(Cl)C(CC=O)Cc1ccc(Cl)cc1 + hydrogen chloride, Cl", "reaction_enthalpy_kcal_per_mol": -32.0, "delta_g_kcal_per_mol": -30.9, "log10_k": 22.7}
{"reaction": "CCC(CC=O)S(C)=O + methane, C -> ethane, CC + CC(CC=O)S(C)=O", "reaction_enthalpy_kcal_per_mol": 2.2, "delta_g_kcal_per_mol": 0.8, "log10_k": -0.6}
{"reaction": "CCC(CC=O)S(C)=O + methane, C -> formaldehyde, C=O + CCC(CC)S(C)=O", "reaction_enthalpy_kcal_per_mol": 11.6, "delta_g_kcal_per_mol": 10.1, "log10_k": -7.4}
{"reaction": "CCC(CC=O)S(C)=O + hydrogen peroxide, OO -> CCC(CC(=O)O)S(C)=O + water, O", "reaction_enthalpy_kcal_per_mol": -88.7, "delta_g_kcal_per_mol": -87.6, "log10_k": 64.2}
{"reaction": "CCC(CC=O)S(C)=O + chlorine, ClCl -> CCC(CC=O)S(=O)CCl + hydrogen chloride, Cl", "reaction_enthalpy_kcal_per_mol": -23.9, "delta_g_kcal_per_mol": -23.5, "log10_k": 17.2}
{"reaction": "CCC(CC=O)S(C)=O + water, O -> CCC(CC(O)O)S(C)=O", "reaction_enthalpy_kcal_per_mol": -9.9, "delta_g_kcal_per_mol": 1.8, "log10_k": -1.3}
{"reaction": "CCC(CC=O)S(C)=O + methanol, CO -> CCC(CC(O)OC)S(C)=O", "reaction_enthalpy_kcal_per_mol": -11.1, "delta_g_kcal_per_mol": 1.5, "log10_k": -1.1}
{"reaction": "CCC(CC=O)S(C)=O + methylamine, CN -> CCC(CC=NC)S(C)=O + water, O", "reaction_enthalpy_kcal_per_mol": -3.9, "delta_g_kcal_per_mol": -2.9, "log10_k": 2.1}
{"reaction": "CCC(CC=O)S(C)=O + chlorine, ClCl -> CS(=O)C(CC=O)CCCl + hydrogen chloride, Cl", "reaction_enthalpy_kcal_per_mol": -27.2, "delta_g_kcal_per_mol": -26.7, "log10_k": 19.6}
{"reaction": "CCC(CC=O)c1ccco1 + methylamine, CN -> CCC(CC=NC)c1ccco1 + water, O", "reaction_enthalpy_kcal_per_mol": -4.1, "delta_g_kcal_per_mol": -2.9, "log10_k": 2.1}
{"reaction": "CCC(CC=O)c1ccco1 + chlorine, ClCl -> CCC(c1ccco1)C(Cl)C=O + hydrogen chloride, Cl", "reaction_enthalpy_kcal_per_mol": -27.1, "delta_g_kcal_per_mol": -26.3, "log10_k": 19.3}
{"reaction": "CCC(CC=O)c1ccco1 + hydrogen, [H][H] -> CCC(CCO)c1ccco1", "reaction_enthalpy_kcal_per_mol": -17.1, "delta_g_kcal_per_mol": -8.2, "log10_k": 6.0}
{"reaction": "CCC(CC=O)c1ccco1 + methanol, CO -> CCC(CC(O)OC)c1ccco1", "reaction_enthalpy_kcal_per_mol": -11.1, "delta_g_kcal_per_mol": 1.8, "log10_k": -1.3}
{"reaction": "CCC(CC=O)c1ccco1 + water, O -> CCC(CC(O)O)c1ccco1", "reaction_enthalpy_kcal_per_mol": -7.6, "delta_g_kcal_per_mol": 3.9, "log10_k": -2.9}
{"reaction": "CCC(CC=O)c1ccco1 + methane, C -> ethane, CC + CC(CC=O)c1ccco1", "reaction_enthalpy_kcal_per_mol": 2.9, "delta_g_kcal_per_mol": 2.2, "log10_k": -1.6}
{"reaction": "CCC(CC=O)c1ccco1 + chlorine, ClCl -> CCC(Cl)(CC=O)c1ccco1 + hydrogen chloride, Cl", "reaction_enthalpy_kcal_per_mol": -28.6, "delta_g_kcal_per_mol": -27.6, "log10_k": 20.2}
{"reaction": "CCC(CC=O)c1ccco1 + hydroxylamine, NO -> CCC(CC=NO)c1ccco1 + water, O", "reaction_enthalpy_kcal_per_mol": -12.7, "delta_g_kcal_per_mol": -11.1, "log10_k": 8.1}
{"reaction": "CCC([SiH3])CC=O + methanol, CO -> CCC([SiH3])CC(O)OC", "reaction_enthalpy_kcal_per_mol": -11.4, "delta_g_kcal_per_mol": 1.6, "log10_k": -1.2}
{"reaction": "CCC([SiH3])CC=O + chlorine, ClCl -> CC(Cl)C([SiH3])CC=O + hydrogen chloride, Cl", "reaction_enthalpy_kcal_per_mol": -32.6, "delta_g_kcal_per_mol": -31.4, "log10_k": 23.0}
{"reaction": "CCC([SiH3])CC=O + chlorine, ClCl -> O=CCC([SiH3])CCCl + hydrogen chloride, Cl", "reaction_enthalpy_kcal_per_mol": -28.9, "delta_g_kcal_per_mol": -27.5, "log10_k": 20.2}
{"reaction": "CCC([SiH3])CC=O + methylamine, CN -> CCC([SiH3])CC=NC + water, O", "reaction_enthalpy_kcal_per_mol": -4.0, "delta_g_kcal_per_mol": -2.9, "log10_k": 2.1}
{"reaction": "CCC([SiH3])CC=O + methane, C -> ethane, CC + CC([SiH3])CC=O", "reaction_enthalpy_kcal_per_mol": 2.2, "delta_g_kcal_per_mol": 1.5, "log10_k": -1.1}
{"reaction": "CCC([SiH3])CC=O + hydroxylamine, NO -> CCC([SiH3])CC=NO + water, O", "reaction_enthalpy_kcal_per_mol": -12.5, "delta_g_kcal_per_mol": -10.9, "log10_k": 8.0}
{"reaction": "CCC([SiH3])CC=O + hydrogen peroxide, OO -> CCC([SiH3])CC(=O)O + water, O", "reaction_enthalpy_kcal_per_mol": -88.7, "delta_g_kcal_per_mol": -87.4, "log10_k": 64.1}
{"reaction": "CCC([SiH3])CC=O + hydrogen, [H][H] -> CCC([SiH3])CCO", "reaction_enthalpy_kcal_per_mol": -15.6, "delta_g_kcal_per_mol": -7.1, "log10_k": 5.2}
{"reaction": "CCCC(CC=O)OC(F)(F)F + methylamine, CN -> CCCC(CC=NC)OC(F)(F)F + water, O", "reaction_enthalpy_kcal_per_mol": -5.0, "delta_g_kcal_per_mol": -4.0, "log10_k": 2.9}
{"reaction": "CCCC(CC=O)OC(F)(F)F + chlorine, ClCl -> CCCC(OC(F)(F)F)C(Cl)C=O + hydrogen chloride, Cl", "reaction_enthalpy_kcal_per_mol": -25.5, "delta_g_kcal_per_mol": -24.8, "log10_k": 18.2}
{"reaction": "CCCC(CC=O)OC(F)(F)F + hydroxylamine, NO -> CCCC(CC=NO)OC(F)(F)F + water, O", "reaction_enthalpy_kcal_per_mol": -12.9, "delta_g_kcal_per_mol": -11.4, "log10_k": 8.3}
{"reaction": "CCCC(CC=O)OC(F)(F)F + hydrogen peroxide, OO -> CCCC(CC(=O)O)OC(F)(F)F + water, O", "reaction_enthalpy_kcal_per_mol": -89.0, "delta_g_kcal_per_mol": -87.9, "log10_k": 64.4}
{"reaction": "CCCC(CC=O)OC(F)(F)F + hydrogen cyanide, C#N -> CCCC(CC(O)C#N)OC(F)(F)F", "reaction_enthalpy_kcal_per_mol": -12.2, "delta_g_kcal_per_mol": -0.7, "log10_k": 0.5}
{"reaction": "CCCC(CC=O)OC(F)(F)F + methane, C -> propanal, CCC=O + CCCCOC(F)(F)F", "reaction_enthalpy_kcal_per_mol": 4.5, "delta_g_kcal_per_mol": 1.8, "log10_k": -1.3}
{"reaction": "CCCC(CC=O)OC(F)(F)F + hydrogen, [H][H] -> CCCC(CCO)OC(F)(F)F", "reaction_enthalpy_kcal_per_mol": -17.8, "delta_g_kcal_per_mol": -9.1, "log10_k": 6.7}
{"reaction": "CCCC(CC=O)OC(F)(F)F + chlorine, ClCl -> CCCC(Cl)(CC=O)OC(F)(F)F + hydrogen chloride, Cl", "reaction_enthalpy_kcal_per_mol": -25.6, "delta_g_kcal_per_mol": -24.5, "log10_k": 17.9}
{"reaction": "CN(C)C(CC#N)CC=O + chlorine, ClCl -> CN(C)C(CC#N)C(Cl)C=O + hydrogen chloride, Cl", "reaction_enthalpy_kcal_per_mol": -26.6, "delta_g_kcal_per_mol": -25.3, "log10_k": 18.5}
{"reaction": "CN(C)C(CC#N)CC=O + hydrogen, [H][H] -> CN(C)C(CC#N)CCO", "reaction_enthalpy_kcal_per_mol": -18.8, "delta_g_kcal_per_mol": -9.2, "log10_k": 6.8}
{"reaction": "CN(C)C(CC#N)CC=O + methylamine, CN -> CN=CCC(CC#N)N(C)C + water, O", "reaction_enthalpy_kcal_per_mol": -6.2, "delta_g_kcal_per_mol": -4.1, "log10_k": 3.0}
{"reaction": "CN(C)C(CC#N)CC=O + hydroxylamine, NO -> CN(C)C(CC#N)CC=NO + water, O", "reaction_enthalpy_kcal_per_mol": -13.0, "delta_g_kcal_per_mol": -11.5, "log10_k": 8.4}
{"reaction": "CN(C)C(CC#N)CC=O + hydrogen peroxide, OO -> CN(C)C(CC#N)CC(=O)O + water, O", "reaction_enthalpy_kcal_per_mol": -89.2, "delta_g_kcal_per_mol": -87.2, "log10_k": 63.9}
{"reaction": "CN(C)C(CC#N)CC=O + chlorine, ClCl -> CN(CCl)C(CC#N)CC=O + hydrogen chloride, Cl", "reaction_enthalpy_kcal_per_mol": -33.7, "delta_g_kcal_per_mol": -32.6, "log10_k": 23.9}
{"reaction": "CN(C)C(CC#N)CC=O + hydrogen cyanide, C#N -> CN(C)C(CC#N)CC(O)C#N", "reaction_enthalpy_kcal_per_mol": -17.2, "delta_g_kcal_per_mol": -4.8, "log10_k": 3.5}
{"reaction": "CN(C)C(CC#N)CC=O + water, O -> CN(C)C(CC=O)CC(N)=O", "reaction_enthalpy_kcal_per_mol": -18.1, "delta_g_kcal_per_mol": -5.8, "log10_k": 4.3}